**Effects of one substituent (calculated, gas phase, 298.15 K, from a machine-learned potential, ±2 kJ/mol)**

**Bond dissociation enthalpy**

substituent: molecule; product; bond dissociation enthalpy (kJ/mol)
trimethylsilyl: CN(C=O)C[Si](C)(C)C; C[N]C[Si](C)(C)C + [CH]=O; 380
methylsulfinyl: CN(C=O)CS(C)=O; C[N]CS(C)=O + [CH]=O; 389
aminomethyl: CN(C=O)CCN; C[N]CCN + [CH]=O; 389
cyclobutyl: CN(C=O)CC1CCC1; C[N]CC1CCC1 + [CH]=O; 391
cyano: CN(C=O)CC#N; C[N]CC#N + [CH]=O; 392
4-nitrophenyl: CN(C=O)Cc1ccc([N+](=O)[O-])cc1; C[N]Cc1ccc([N+](=O)[O-])cc1 + [CH]=O; 393
dihydroxyboryl: CN(C=O)CB(O)O; C[N]CB(O)O + [CH]=O; 394
acetyl: CC(=O)CN(C)C=O; C[N]CC(C)=O + [CH]=O; 394
4-(trifluoromethyl)phenyl: CN(C=O)Cc1ccc(C(F)(F)F)cc1; C[N]Cc1ccc(C(F)(F)F)cc1 + [CH]=O; 394
carboxymethyl: CN(C=O)CCC(=O)O; C[N]CCC(=O)O + [CH]=O; 395
fluoromethyl: CN(C=O)CCF; C[N]CCF + [CH]=O; 395
chloro: CN(C=O)CCl; C[N]CCl + [CH]=O; 395
dimethylamino: CN(C)CN(C)C=O; C[N]CN(C)C + [CH]=O; 395
2-thienyl: CN(C=O)Cc1cccs1; C[N]Cc1cccs1 + [CH]=O; 396
methylthio: CSCN(C)C=O; C[N]CSC + [CH]=O; 396
2-oxopropyl: CC(=O)CCN(C)C=O; C[N]CCC(C)=O + [CH]=O; 396
trifluoromethoxy: CN(C=O)COC(F)(F)F; C[N]COC(F)(F)F + [CH]=O; 397
2-furyl: CN(C=O)Cc1ccco1; C[N]Cc1ccco1 + [CH]=O; 397
acetoxy: CC(=O)OCN(C)C=O; C[N]COC(C)=O + [CH]=O; 398
2-hydroxyethyl: CN(C=O)CCCO; C[N]CCCO + [CH]=O; 400

benzyl: CC(=O)c1ccncc1Cc1ccccc1; CC(=O)c1c[c]ncc1Cc1ccccc1 + [H]; 450
tert-butyl: CC(=O)c1ccncc1C(C)(C)C; CC(=O)c1c[c]ncc1C(C)(C)C + [H]; 450
methylsulfonyl: CC(=O)c1ccncc1S(C)(=O)=O; CC(=O)c1c[c]ncc1S(C)(=O)=O + [H]; 451
carboxy: CC(=O)c1ccncc1C(=O)O; CC(=O)c1c[c]ncc1C(=O)O + [H]; 451
acetyl: CC(=O)c1ccncc1C(C)=O; CC(=O)c1c[c]ncc1C(C)=O + [H]; 451
hydroxymethyl: CC(=O)c1ccncc1CO; CC(=O)c1c[c]ncc1CO + [H]; 451
carbamoyl: CC(=O)c1ccncc1C(N)=O; CC(=O)c1c[c]ncc1C(N)=O + [H]; 451
methyl: CC(=O)c1ccncc1C; CC(=O)c1c[c]ncc1C + [H]; 451
methylthio: CSc1cnccc1C(C)=O; CSc1cn[c]cc1C(C)=O + [H]; 451
vinyl: C=Cc1cnccc1C(C)=O; C=Cc1cn[c]cc1C(C)=O + [H]; 452
trifluoromethyl: CC(=O)c1ccncc1C(F)(F)F; CC(=O)c1c[c]ncc1C(F)(F)F + [H]; 452
dimethylamino: CC(=O)c1ccncc1N(C)C; CC(=O)c1c[c]ncc1N(C)C + [H]; 453
acetoxy: CC(=O)Oc1cnccc1C(C)=O; CC(=O)Oc1cn[c]cc1C(C)=O + [H]; 453
ethynyl: C#Cc1cnccc1C(C)=O; C#Cc1cn[c]cc1C(C)=O + [H]; 453
nitro: CC(=O)c1ccncc1[N+](=O)[O-]; CC(=O)c1c[c]ncc1[N+](=O)[O-] + [H]; 454
bromo: CC(=O)c1ccncc1Br; CC(=O)c1c[c]ncc1Br + [H]; 454
cyano: CC(=O)c1ccncc1C#N; CC(=O)c1c[c]ncc1C#N + [H]; 455
mercapto: CC(=O)c1ccncc1S; CC(=O)c1c[c]ncc1S + [H]; 456
fluoro: CC(=O)c1ccncc1F; CC(=O)c1c[c]ncc1F + [H]; 457
amino: CC(=O)c1ccncc1N; CC(=O)c1c[c]ncc1N + [H]; 458

**Deprotonation enthalpy**

substituent: molecule; product; deprotonation enthalpy (kJ/mol)
carboxy: NC(=O)CC(=O)CC(=O)O; NC(=O)[CH-]C(=O)CC(=O)O; 1364
nitro: NC(=O)CC(=O)C[N+](=O)[O-]; NC(=O)[CH-]C(=O)C[N+](=O)[O-]; 1365
bromo: NC(=O)CC(=O)CBr; NC(=O)[CH-]C(=O)CBr; 1390
chloro: NC(=O)CC(=O)CCl; NC(=O)[CH-]C(=O)CCl; 1390
mercapto: NC(=O)CC(=O)CS; NC(=O)[CH-]C(=O)CS; 1393
4-chlorophenyl: NC(=O)CC(=O)Cc1ccc(Cl)cc1; NC(=O)[CH-]C(=O)Cc1ccc(Cl)cc1; 1396
fluoro: NC(=O)CC(=O)CF; NC(=O)[CH-]C(=O)CF; 1397
methoxycarbonyl: COC(=O)CC(=O)CC(N)=O; COC(=O)CC(=O)[CH-]C(N)=O; 1404
ethynyl: C#CCC(=O)CC(N)=O; C#CCC(=O)[CH-]C(N)=O; 1406
methylthio: CSCC(=O)CC(N)=O; CSCC(=O)[CH-]C(N)=O; 1409
methoxy: COCC(=O)CC(N)=O; COCC(=O)[CH-]C(N)=O; 1411
4-methylphenyl: Cc1ccc(CC(=O)CC(N)=O)cc1; Cc1ccc(CC(=O)[CH-]C(N)=O)cc1; 1413
acetyl: CC(=O)CC(=O)CC(N)=O; CC(=O)CC(=O)[CH-]C(N)=O; 1414
phenyl: NC(=O)CC(=O)Cc1ccccc1; NC(=O)[CH-]C(=O)Cc1ccccc1; 1416
isopropyl: CC(C)CC(=O)CC(N)=O; CC(C)CC(=O)[CH-]C(N)=O; 1419
ethyl: CCCC(=O)CC(N)=O; CCCC(=O)[CH-]C(N)=O; 1422
dimethylamino: CN(C)CC(=O)CC(N)=O; CN(C)CC(=O)[CH-]C(N)=O; 1423
trimethylsilyl: C[Si](C)(C)CC(=O)CC(N)=O; C[Si](C)(C)CC(=O)[CH-]C(N)=O; 1424
H: CC(=O)CC(N)=O; CC(=O)[CH-]C(N)=O; 1426
methyl: CCC(=O)CC(N)=O; CCC(=O)[CH-]C(N)=O; 1427